## Computed bond dissociation enthalpy by substituent (gas phase, 298.15 K, machine-learned potential, ±0.02 eV)

substituent: molecule, product, bond dissociation enthalpy (eV)
carboxy: NC(=O)c1ccc2ccc(C(=O)O)cc2n1, NC(=O)c1ccc2c[c]c(C(=O)O)cc2n1 + [H], 4.973
bromo: NC(=O)c1ccc2ccc(Br)cc2n1, NC(=O)c1ccc2c[c]c(Br)cc2n1 + [H], 4.965
nitro: NC(=O)c1ccc2ccc([N+](=O)[O-])cc2n1, NC(=O)c1ccc2c[c]c([N+](=O)[O-])cc2n1 + [H], 5.029
tert-butyl: CC(C)(C)c1ccc2ccc(C(N)=O)nc2c1, CC(C)(C)c1[c]cc2ccc(C(N)=O)nc2c1 + [H], 4.841
acetamido: CC(=O)Nc1ccc2ccc(C(N)=O)nc2c1, CC(=O)Nc1[c]cc2ccc(C(N)=O)nc2c1 + [H], 4.905
acetoxy: CC(=O)Oc1ccc2ccc(C(N)=O)nc2c1, CC(=O)Oc1[c]cc2ccc(C(N)=O)nc2c1 + [H], 4.953
amino: NC(=O)c1ccc2ccc(N)cc2n1, NC(=O)c1ccc2c[c]c(N)cc2n1 + [H], 4.918
hydroxymethyl: NC(=O)c1ccc2ccc(CO)cc2n1, NC(=O)c1ccc2c[c]c(CO)cc2n1 + [H], 4.922

H: COC(=O)C(O)Br, C[O] + O=[C]C(O)Br, 4.452
ethyl: CCCOC(=O)C(O)Br, CCC[O] + O=[C]C(O)Br, 4.470
methoxy: COCOC(=O)C(O)Br, COC[O] + O=[C]C(O)Br, 4.321
benzyl: O=C(OCCc1ccccc1)C(O)Br, O=[C]C(O)Br + [O]CCc1ccccc1, 4.474
vinyl: C=CCOC(=O)C(O)Br, C=CC[O] + O=[C]C(O)Br, 4.453
cyano: N#CCOC(=O)C(O)Br, N#CC[O] + O=[C]C(O)Br, 4.379
isopropyl: CC(C)COC(=O)C(O)Br, CC(C)C[O] + O=[C]C(O)Br, 4.481
hydroxymethyl: O=C(OCCO)C(O)Br, O=[C]C(O)Br + [O]CCO, 4.438